Computed geometry (gas phase, Å, at the energy minimum)

17
C9H7N
C -1.126 2.619 0.652
H 0.972 2.254 0.386
H 0.006 -2.197 -0.588
H -0.999 3.676 0.849
C 0.975 -0.373 -0.137
C -0.195 0.460 0.141
C 3.114 -3.076 -0.975
N -2.379 2.164 0.676
H 1.937 0.118 -0.059
C -0.019 1.820 0.394
C -1.507 -0.022 0.171
C -2.544 0.858 0.437
C 0.946 -1.670 -0.487
C 2.125 -2.420 -0.747
H -3.565 0.498 0.461
H -1.729 -1.065 -0.002
H 3.989 -3.643 -1.172

Structure: C#C/C=C/c1ccncc1

17
C9H7N
H 0.366 -1.102 3.165
C -0.523 0.341 -2.145
H 1.192 0.749 2.046
C 0.357 0.504 0.082
H -1.122 -0.175 -2.884
C -0.421 -0.174 -0.860
C 0.559 0.086 1.469
H -0.939 -1.085 -0.606
C 0.986 1.675 -0.349
C -1.475 -2.925 1.271
H 1.602 2.247 0.332
C -0.761 -2.015 1.621
N 0.077 1.461 -2.560
H -2.104 -3.716 0.945
C 0.819 2.106 -1.657
H 1.303 3.012 -1.998
C 0.083 -0.989 2.127

Structure: C#C/C=C\c1ccncc1

11
C5H5Br
H -0.434 0.848 -1.390
C 0.245 -0.576 0.908
H 2.770 1.948 -0.158
H -0.077 -0.351 1.928
C -0.967 -0.653 0.019
C 2.048 1.230 0.142
Br -2.678 -0.027 -2.136
H -1.720 -1.378 0.298
C -1.142 0.106 -1.054
C 1.237 0.412 0.493
H 0.717 -1.560 0.951

Structure: C#CC/C=C/Br

11
C5H5Br
C 1.925 -1.359 -1.340
H 1.186 1.255 0.342
H 0.655 -0.097 1.326
C -0.758 0.540 -0.142
H 2.430 -2.020 -1.998
H -0.898 0.791 -1.187
C -1.853 0.477 0.606
H -2.842 0.665 0.221
C 1.360 -0.609 -0.585
C 0.651 0.302 0.313
Br -1.856 0.055 2.444

Structure: C#CC/C=C\Br

14
C6H8
C 2.255 0.507 0.494
C -1.314 -1.030 0.005
H 0.310 1.151 -0.343
H 2.374 1.339 1.189
H 0.626 -1.644 0.828
H 2.850 0.743 -0.389
C 0.133 -0.802 0.355
H -1.869 -1.281 0.913
H 2.668 -0.387 0.956
C -2.503 1.036 -1.187
C 0.817 0.318 0.131
C -1.968 0.101 -0.647
H -2.983 1.855 -1.661
H -1.394 -1.905 -0.645

Structure: C#CC/C=C/C